# Enthalpies of isomers (calculated, isolated molecules, 298.15 K)

## C6H11BN2O2 (±0.009 eV)

isomer: ΔH relative to the lowest isomer listed (eV)
CN(/C=C\B(O)O)CCC#N: 0.219
CN(/C=C/B(O)O)CCC#N: 0.000

## C5H10FNO2S (±0.02 eV)

CN(CF)C(=O)C[S@@](C)=O: 0.000
C/N=C(\CCF)S(C)(=O)=O: 0.520
CN(/C=C/S(C)(=O)=O)CF: 0.451
O=S(=O)(CF)NCC1CC1: 0.947

## C6H11NO2 (±0.018 eV)

CC/C(CC(=O)O)=N\C: 0.573
C/N=C(/CO)CC(C)=O: 1.410
CC(=O)CCCC(N)=O: 0.000

## C5H9NS (±0.007 eV)

C=CCS/C=C\N: 0.000
C=CCS/C=C/N: 0.091

## C14H21N3O3S3 (±0.014 eV)

CS[C@@]12CCC[C@@H](/N=N/c3cncs3)[C@H]1C[C@H](S(C)(=O)=O)[C@@H]2O: 0.065
CS[C@@]12CCC[C@@H](/N=N/c3cncs3)[C@H]1C[C@@H](S(C)(=O)=O)[C@H]2O: 0.000
CS[C@@]12CCC[C@@H](/N=N/c3cncs3)[C@H]1C[C@@H](S(C)(=O)=O)[C@@H]2O: 0.050

## C9H12N2O2 (±0.02 eV)

C=Cc1[nH]ccc1[C@@H](CO)C(N)=O: 0.000
Cc1cc(CCO)cc(/C=N/O)n1: 1.480
C=Cc1cnc(CO)c(OCC)n1: 0.802

## C11H8N8O5 (±0.015 eV)

CO/C(=N\O)n1ncc(C#N)c1C(=O)Nc1cnnnc1C(=O)O: 0.084
CO/C(=N/O)n1ncc(C#N)c1C(=O)Nc1cnnnc1C(=O)O: 0.000

## C14H25NO (±0.011 eV)

C1C[C@@H]2C[C@@H]3CCOCC[C@H]3CC[C@@H]2CN1: 0.139
C1C[C@@H]2C[C@H]3CCOCC[C@@H]3CC[C@@H]2CN1: 0.056
C1C[C@@H]2C[C@@H]3CCOCC[C@@H]3CC[C@@H]2CN1: 0.215
C1C[C@@H]2C[C@@H]3CCOCC[C@@H]3CC[C@H]2CN1: 0.000